Computed reaction enthalpies from bond strengths (gas phase, 298.15 K, bond dissociation enthalpies in kJ/mol, machine-learned potential, ±2 kJ/mol)

CCCOCCCO + BrBr -> CCCOCCBr + OCBr; broken C-C in CCCOCCCO 374, Br-Br in BrBr 192; formed C-Br in CCCOCCBr 298, C-Br in OCBr 287; ΔH 566 - 585 = -19 kJ/mol